## Computed bonds broken and formed (gas phase, 298.15 K, bond dissociation enthalpies in kJ/mol, from a machine-learned potential, ±2 kJ/mol)

CC(=O)CCCCCO + N → CC(=O)CCC(N)CCO + [H][H]; broken C-H in CC(=O)CCCCCO 404, N-H in N 449; formed C-N in CC(=O)CCC(N)CCO 354, H-H in [H][H] 435; ΔH 853 - 789 = 64 kJ/mol